Reaction thermochemistry, calculated (gas phase, 298.15 K, from a machine-learned potential, ±1.9 kJ/mol):

| reaction | type | reaction enthalpy (kJ/mol) | Gibbs energy of reaction (kJ/mol) |
| --- | --- | --- | --- |
| C=CC(O)CF + C=CC=C ⇌ OC(CF)C1CC=CCC1 | Diels-Alder reaction with 1,3-butadiene | -166.4 | -105.0 |
| C=CC(O)CF ⇌ C=CC(=O)CF + [H][H] | loss of hydrogen from the alcohol | 69.6 | 30.3 |
| C=CC(O)CF + [H][H] ⇌ CCC(O)CF | hydrogenation of the C=C bond | -131.8 | -96.0 |
| C=CC(O)CF + O ⇌ OCCC(O)CF | addition of water to the C=C bond | -46.3 | 1.3 |